# Reaction thermochemistry, calculated (gas phase, 298.15 K, from a machine-learned potential, ±2 kJ/mol)

| reaction | type | reaction enthalpy (kJ/mol) | Gibbs energy of reaction (kJ/mol) |
| --- | --- | --- | --- |
| NCN=C=O + chlorine (ClCl) ⇌ NC(Cl)N=C=O + hydrogen chloride (Cl) | chlorination of a saturated carbon | -131 | -129 |